**Conformers (calculated, gas phase, atoms numbered as in the SMILES, hydrogens last, ±0.1 kcal/mol)**

O=C(O)[C@@]12CCCO[C@H]1CC2

| conformer | shape | ΔE (kcal/mol) |
| --- | --- | --- |
| 1 | O1-C2-O3-H12 -177°; O1-C2-C4-C5 78°; C2 on C4 axial; C11 on C4 equatorial; C10 on C9 equatorial; hydrogen bond O3-H···O8 1.77 Å | 0.00 |
| 2 | O1-C2-O3-H12 -2°; O1-C2-C4-C5 12°; C2 on C4 axial; C11 on C4 equatorial; C10 on C9 equatorial | 2.11 |
| 3 | O1-C2-O3-H12 -2°; O1-C2-C4-C5 -10° | 5.39 |
| 4 | O1-C2-O3-H12 -174°; O1-C2-C4-C5 66°; hydrogen bond O3-H···O8 1.81 Å | 5.73 |
| 5 | O1-C2-O3-H12 -179°; O1-C2-C4-C5 -127°; C2 on C4 axial; C11 on C4 equatorial; C10 on C9 equatorial | 7.47 |

O=C(O)[C@@]12CCCSCC[C@H]1CCCN2

| conformer | shape | ΔE (kcal/mol) |
| --- | --- | --- |
| 1 | O1-C2-O3-H16 -175°; O1-C2-C4-C5 -93°; C2 on C4 axial; C5 on C4 equatorial; C10 on C11 equatorial; hydrogen bond O3-H···N15 1.93 Å | 0.00 |
| 2 | O1-C2-O3-H16 177°; O1-C2-C4-C5 -66°; hydrogen bond O3-H···N15 1.81 Å | 1.35 |
| 3 | O1-C2-O3-H16 -177°; O1-C2-C4-C5 -77°; hydrogen bond O3-H···N15 1.84 Å | 3.00 |
| 4 | O1-C2-O3-H16 0°; O1-C2-C4-C5 118° | 4.56 |
| 5 | O1-C2-O3-H16 0°; O1-C2-C4-C5 105°; C2 on C4 axial; C5 on C4 equatorial; C10 on C11 equatorial | 4.69 |

O=C(O)[C@@]12CNCC[C@@H]1CCO2

| conformer | shape | ΔE (kcal/mol) |
| --- | --- | --- |
| 1 | O1-C2-O3-H13 178°; O1-C2-C4-C5 -54°; C2 on C4 axial; O12 on C4 equatorial; C10 on C9 axial; hydrogen bond O3-H···O12 1.88 Å | 0.00 |
| 2 | O1-C2-O3-H13 -180°; O1-C2-C4-C5 -71°; hydrogen bond O3-H···O12 1.92 Å | 2.46 |
| 3 | O1-C2-O3-H13 -179°; O1-C2-C4-C5 -72°; hydrogen bond O3-H···O12 1.91 Å | 2.86 |
| 4 | O1-C2-O3-H13 179°; O1-C2-C4-C5 -64°; hydrogen bond O3-H···O12 1.88 Å | 3.08 |
| 5 | O1-C2-O3-H13 0°; O1-C2-C4-C5 -54°; C2 on C4 equatorial; O12 on C4 axial; C10 on C9 equatorial | 3.38 |

O=C(O)[C@@]12COCCC[C@@H]1[C@@H](CCCC1CCCCC1)CCS2

| conformer | shape | ΔE (kcal/mol) |
| --- | --- | --- |
| 1 | O1-C2-O3-H24 -1°; O1-C2-C4-C5 96°; C10-C11-C12-C13 72°; C11-C12-C13-C14 -179°; C12-C13-C14-C15 172° | 0.00 |
| 2 | O1-C2-O3-H24 3°; O1-C2-C4-C5 30°; C10-C11-C12-C13 -159°; C11-C12-C13-C14 -177°; C12-C13-C14-C15 59° | 1.76 |
| 3 | O1-C2-O3-H24 1°; O1-C2-C4-C5 42°; C10-C11-C12-C13 59°; C11-C12-C13-C14 178°; C12-C13-C14-C15 179°; C2 on C4 equatorial; C5 on C4 axial; C9 on C10 equatorial; C12 on C11 equatorial; C14 on C15 axial | 2.72 |
| 4 | O1-C2-O3-H24 0°; O1-C2-C4-C5 -66°; C10-C11-C12-C13 -62°; C11-C12-C13-C14 -171°; C12-C13-C14-C15 -71° | 3.43 |
| 5 | O1-C2-O3-H24 1°; O1-C2-C4-C5 118°; C10-C11-C12-C13 -57°; C11-C12-C13-C14 -56°; C12-C13-C14-C15 -178° | 4.45 |